**Bond dissociation enthalpies of COC(=O)c1cccc(CCC=O)c1, computed (gas phase, 298.15 K, from a machine-learned potential, ±0.6 kcal/mol)**

bond	radicals formed	bond dissociation enthalpy (kcal/mol)
C-H	COC(=O)c1[c]ccc(CCC=O)c1 + [H]	113.9
C-H	COC(=O)c1[c]c(CCC=O)ccc1 + [H]	113.7
C-H	COC(=O)c1cc[c]c(CCC=O)c1 + [H]	113.0
C-H	COC(=O)c1c[c]cc(CCC=O)c1 + [H]	112.8
C-C	CO[C]=O + O=CCCc1c[c]ccc1	108.1
C-C	COC(=O)c1c[c]ccc1 + [CH2]CC=O	103.2
C-O	C[O] + O=[C]c1cccc(CCC=O)c1	100.5
C-H	[CH2]OC(=O)c1cccc(CCC=O)c1 + [H]	99.1
C-H	COC(=O)c1cccc(C[CH]C=O)c1 + [H]	90.7
C-H	COC(=O)c1cccc(CC[C]=O)c1 + [H]	89.4
C-H	COC(=O)c1cccc([CH]CC=O)c1 + [H]	89.4
C-O	[CH3] + [O]C(=O)c1cccc(CCC=O)c1	87.4
C-C	[CH2]Cc1cccc(C(=O)OC)c1 + [CH]=O	84.4
C-C	[CH2]c1cccc(C(=O)OC)c1 + [CH2]C=O	71.4